**Isomers of C18H29N3O2 (computed, gas phase, 298.15 K, ±0.3 kcal/mol)**

isomer	enthalpy above the lowest of these (kcal/mol)
C=C[C@@H]1C[C@@H](O)C[C@H](Cc2cnncc2OCC)[C@H]1NC(C)C	1.0
C=C[C@@H]1C[C@H](O)C[C@@H](Cc2cnncc2OCC)[C@@H]1NC(C)C	1.2
C=C[C@@H]1C[C@@H](O)C[C@@H](Cc2cnncc2OCC)[C@H]1NC(C)C	1.5
C=C[C@@H]1C[C@H](O)C[C@H](Cc2cnncc2OCC)[C@@H]1NC(C)C	0.0